One bond to hydrogen stretched or pressed: computed positions (Å) and forces (eV/Å, ±0.009); atoms in the order of the SMILES, hydrogens last

molecule,bond,relaxed length (Å),length (Å),"force on H, away from its neighbour (eV/Å)",energy above the relaxed shape (eV)
NCC[C@H]([SiH3])C=O,C4–H14,1.098,0.966,6.115,0.352
CC(=O)NC(=N)CCF,C1–H10,1.086,1.195,-2.739,0.166
C=C/C=C(/C(=O)C#N)S(C)(=O)=O,C1–H13,1.081,1.405,-4.746,1.031
NC(=O)[C@H](O)CCF,C7–H15,1.086,1.305,-3.961,0.528

NCC[C@H]([SiH3])C=O:

18
positions, forces
N 0.387 -1.011 -1.556 0.030 -0.007 -0.020
C -0.735 -1.276 -0.656 -0.042 0.005 -0.007
C -1.282 0.057 -0.177 0.045 -0.101 0.003
C -0.263 0.851 0.635 1.515 -5.594 -0.231
Si 1.515 0.995 -0.048 0.037 -0.112 -0.016
C -0.169 0.388 2.053 0.031 -0.166 -0.037
O -0.651 -0.640 2.474 0.012 0.017 0.037
H 0.055 -0.696 -2.458 0.001 -0.008 0.012
H 0.941 -1.842 -1.713 -0.013 0.018 0.002
H -1.532 -1.866 -1.118 0.006 -0.003 0.000
H -0.363 -1.839 0.199 0.002 -0.003 0.002
H -2.173 -0.115 0.429 -0.007 0.000 0.005
H -1.586 0.645 -1.046 0.000 0.014 -0.006
H -0.514 1.783 0.680 -1.600 5.897 0.236
H 2.357 -0.196 0.141 0.008 0.012 0.002
H 1.546 1.546 -1.411 0.000 0.006 -0.003
H 2.106 2.039 0.833 -0.013 0.012 0.008
H 0.396 1.053 2.732 -0.008 0.012 0.010

CC(=O)NC(=N)CCF:

18
positions, forces
C -1.079 -1.201 2.356 0.762 -1.299 1.969
C -0.055 -1.359 1.261 0.047 -0.079 0.098
O 0.547 -2.400 1.084 0.007 0.004 -0.028
N 0.121 -0.244 0.476 -0.003 -0.012 0.002
C 0.940 -0.151 -0.665 -0.011 0.008 -0.001
N 1.653 -1.077 -1.160 0.009 -0.015 0.005
C 0.920 1.213 -1.302 -0.012 -0.011 0.002
C -0.443 1.649 -1.788 0.014 0.037 -0.003
F -1.273 1.933 -0.695 -0.002 -0.005 0.003
H -0.717 -1.826 3.308 -0.832 1.432 -2.181
H -2.021 -1.624 2.012 0.009 -0.053 0.065
H -1.244 -0.163 2.635 0.025 -0.014 0.067
H -0.461 0.553 0.670 -0.011 0.020 0.004
H 1.558 -1.925 -0.606 0.002 0.007 -0.005
H 1.295 1.961 -0.601 0.004 0.008 0.001
H 1.600 1.169 -2.150 -0.002 -0.003 -0.002
H -0.934 0.873 -2.371 -0.008 -0.015 -0.004
H -0.375 2.562 -2.376 0.001 -0.008 0.007

C=C/C=C(/C(=O)C#N)S(C)(=O)=O:

19
positions, forces
C 1.304 0.969 -2.928 -1.233 -2.858 -2.621
C 0.945 1.003 -1.636 -0.261 -0.443 -0.243
C 0.041 -0.008 -1.135 -0.009 -0.016 0.071
C -0.476 -0.193 0.103 0.021 0.044 0.017
C -1.383 -1.329 0.351 0.002 -0.015 -0.028
O -1.822 -1.651 1.430 -0.011 -0.002 0.024
C -1.750 -2.136 -0.836 -0.014 -0.018 -0.028
N -2.036 -2.781 -1.753 0.010 0.020 0.031
S -0.229 0.913 1.481 -0.020 -0.025 0.001
C 0.452 -0.110 2.743 -0.006 -0.023 -0.025
O -1.522 1.363 1.886 0.006 -0.001 0.003
O 0.778 1.864 1.112 0.010 0.005 -0.024
H 0.850 -0.021 -3.815 1.464 3.315 3.067
H 1.978 1.705 -3.341 -0.034 -0.115 -0.198
H 1.310 1.763 -0.967 0.045 0.078 -0.038
H -0.271 -0.733 -1.882 0.021 0.022 -0.036
H -0.267 -0.878 3.008 0.002 0.013 0.000
H 0.630 0.563 3.578 0.007 0.018 0.025
H 1.390 -0.527 2.388 -0.001 0.002 0.002

NC(=O)[C@H](O)CCF:

16
positions, forces
N 1.561 1.557 -0.545 -0.012 0.006 0.026
C 0.615 0.734 -1.037 0.017 0.031 0.013
O 0.731 0.092 -2.066 0.000 -0.032 -0.032
C -0.663 0.653 -0.200 0.026 0.026 0.049
O -0.548 1.338 1.037 0.006 -0.003 -0.018
C -1.103 -0.798 -0.045 -0.115 -0.173 0.047
C -0.064 -1.679 0.599 -1.154 -3.157 0.606
F 0.237 -1.198 1.887 -0.086 -0.174 -0.245
H 2.397 1.710 -1.078 -0.001 0.003 -0.008
H 1.361 2.095 0.278 0.012 -0.001 -0.010
H -1.425 1.187 -0.771 0.006 -0.025 -0.001
H -0.216 0.709 1.684 -0.004 0.000 0.011
H -1.307 -1.201 -1.036 0.005 -0.010 0.014
H -2.026 -0.822 0.535 0.014 0.001 -0.016
H -0.492 -2.903 0.744 1.316 3.705 -0.484
H 0.868 -1.680 0.037 -0.032 -0.198 0.048